# Geometry, calculated (gas phase, Å, at the energy minimum)

23
C7H11N3O2
C -0.3472 0.1142 0.0367
H 3.5630 0.5738 0.3548
C -0.9991 -2.4234 -2.4777
H -0.1336 -2.1962 -3.0960
H 1.5969 2.3111 3.2966
H -2.3740 0.7668 -0.4030
H -1.8321 -2.6870 -3.1273
C -1.4779 0.9210 0.1754
C -1.3683 -1.2327 -1.6309
C 0.7692 0.3793 0.8235
C -1.4135 1.9554 1.0966
H -2.2316 -1.4488 -0.9980
C 0.7077 1.4441 1.7307
H -0.7641 -3.2803 -1.8500
H -1.6007 -0.3644 -2.2508
N 1.8135 1.7396 2.4974
H -2.2714 2.6026 1.2271
O 2.8570 0.2420 -0.2047
N 1.9613 -0.3887 0.7523
H 2.4015 0.9444 2.6895
O -0.2424 -0.9349 -0.8079
N -0.3623 2.2290 1.8701
H 1.7481 -1.2668 0.2956

Structure: CCOc1ccnc(N)c1NO

10
C4H3N3
H -0.5354 -1.8615 -0.2315
N 0.3524 1.1320 -0.7147
H 0.3982 1.0502 -2.8553
N -0.1518 -0.7318 -1.8990
C 0.0105 0.2072 1.5385
C 0.0411 0.1540 0.1203
C 0.2186 0.5375 -1.9275
H -0.0496 0.2516 3.8039
C -0.0234 0.2209 2.7428
N -0.2606 -0.9600 -0.5776

Structure: C#Cc1ncn[nH]1

21
C7H12Si2
Si -1.9006 0.8899 -1.8910
H -2.6573 1.9000 -2.6613
H -0.3687 -1.9769 -0.5928
H 0.8152 1.7227 -3.2698
H -1.3403 -2.5736 1.5905
H -0.6907 -1.3212 3.6266
C 1.3860 0.0222 -1.1589
C 0.6531 -0.0208 2.5696
C -0.6306 -1.7610 1.5245
H -2.4418 0.8362 -0.5184
C -0.0815 -1.4233 0.2926
Si 0.3661 1.4321 -1.8882
H 0.9470 0.5282 3.4531
C 0.8413 -0.3819 0.1812
H 0.5753 2.6499 -1.0727
H 1.3612 -0.8208 -1.8515
H 2.4251 0.3450 -1.0750
H 1.9129 1.1268 1.2668
H -2.1045 -0.4293 -2.5301
C 1.1991 0.3156 1.3366
C -0.2663 -1.0595 2.6680

Structure: [SiH3][SiH2]Cc1ccccc1

23
C8H11NO3
H 3.6490 0.6096 2.9565
C 1.4307 0.2488 1.3445
C -1.7564 -1.2243 -1.7469
H 0.8539 1.8819 2.5953
C 2.5709 1.4575 4.5420
H 2.1813 2.1979 1.4970
O 0.2608 0.5011 0.6787
C 2.7542 1.1344 3.2642
C -2.0513 -0.5910 -3.0956
H 3.3098 1.2172 5.2919
H 1.6759 1.9694 4.8702
H -1.7134 0.6819 -0.5682
H -1.0727 -2.0647 -1.8668
H -1.5782 -2.1924 -4.4198
N -0.0948 -0.5463 -0.2059
C -2.4250 -1.5420 -4.1995
H -2.7022 -0.9856 -5.0887
C 1.7687 1.4557 2.1869
O 2.0757 -0.7496 1.2461
C -1.1953 -0.2494 -0.7711
O -1.9940 0.6065 -3.2579
H -3.2491 -2.1816 -3.8834
H -2.6984 -1.6349 -1.3696

Structure: C=CCC(=O)O/N=C/CC(C)=O

23
C8H11NO3
H 2.4425 -3.5915 -1.4172
C 1.7737 -1.4903 -1.4049
C -1.7302 2.6158 1.8617
N 0.6228 0.5451 -0.1600
O -0.0403 -0.6871 0.0617
H 2.5306 -1.0584 -0.7472
H -3.7411 1.9893 2.2514
H 2.8613 -3.7517 -3.8079
H -2.0228 0.8535 0.6845
C 0.5477 -1.7571 -0.5689
H -3.2569 3.5057 3.0562
H -2.6773 1.9299 3.6450
C -1.2276 1.3082 1.2809
C 2.4907 -2.8372 -3.3694
H 2.3069 -2.0041 -4.0351
C 0.0029 1.4742 0.4550
O -1.1927 3.6720 1.6167
H 1.5468 -0.7167 -2.1369
H 0.4360 2.4592 0.3453
H -1.0488 0.5949 2.0892
C -2.9324 2.5137 2.7599
C 2.2661 -2.7403 -2.0616
O 0.0420 -2.8270 -0.3982

Structure: C=CCC(=O)O/N=C\CC(C)=O

22
C9H10F2O
C -2.1688 0.6898 -3.1546
H 1.4445 1.5195 -0.0632
C -1.0912 -0.3330 -1.3162
H 0.0027 -2.2958 1.2129
H -2.9892 0.4520 -3.8231
H -1.2532 0.8191 -3.7341
H -1.7088 -2.2374 -0.5729
C -0.2001 0.7270 -1.1778
O -2.0615 -0.4044 -2.2650
C 0.7596 0.6888 -0.1679
C 1.3818 0.3350 3.0385
H 0.4206 -0.0170 3.4114
C -0.0524 -1.4413 0.5502
H -0.2372 1.5789 -1.8387
H 2.8020 0.0628 1.5074
C 1.8659 -0.4030 1.8157
C -1.0132 -1.4208 -0.4458
C 0.8510 -0.3869 0.7065
H 2.0833 -1.4264 2.1201
H -2.3920 1.6135 -2.6182
F 1.2625 1.6635 2.7727
F 2.2936 0.2162 4.0420

Structure: COc1ccc(CC(F)F)cc1